## Computed electron affinities of radicals (gas phase, 298.15 K, ±0.02 eV)

radical	anion	electron affinity (eV)
[CH2]C(=O)OC(C)CC(N)=O	[CH2-]C(=O)OC(C)CC(N)=O	2.404
CC(=O)OC(C)CC([NH])=O	CC(=O)OC(C)CC([NH-])=O	3.018
[CH2]C(=O)OC(C)CC1CC1	[CH2-]C(=O)OC(C)CC1CC1	1.777
[CH2]C(=O)OC(C)CCC(=O)O	[CH2-]C(=O)OC(C)CCC(=O)O	2.471
CC(=O)OC(C)C[CH]C(=O)O	CC(=O)OC(C)C[CH-]C(=O)O	1.933
CC(=O)OC(C)CCC([O])=O	CC(=O)OC(C)CCC(=O)[O-]	3.497